Calculated bond dissociation enthalpies of CC(C)c1nn[nH]n1 (isolated molecules, 298.15 K, from a machine-learned potential, ±1.9 kJ/mol):

{"bond": "C-C", "radicals_formed": "C[CH]C + [c]1nn[nH]n1", "bond_dissociation_enthalpy_kj_per_mol": 473.7}
{"bond": "N-H", "radicals_formed": "CC(C)C1=N[N]N=N1 + [H]", "bond_dissociation_enthalpy_kj_per_mol": 457.2}
{"bond": "C-H", "radicals_formed": "[CH2]C(C)c1nn[nH]n1 + [H]", "bond_dissociation_enthalpy_kj_per_mol": 429.4}
{"bond": "C-H", "radicals_formed": "C[C](C)c1nn[nH]n1 + [H]", "bond_dissociation_enthalpy_kj_per_mol": 367.2}
{"bond": "C-C", "radicals_formed": "[CH3] + C[CH]c1nn[nH]n1", "bond_dissociation_enthalpy_kj_per_mol": 335.3}